## Reaction enthalpies from bond strengths (calculated, isolated molecules, 298.15 K, bond dissociation enthalpies in kJ/mol, ±1.9 kJ/mol)

O=[N+]([O-])C(Cl)CCl + F -> O=[N+]([O-])C(F)Cl + CCl
Broken: C-C in O=[N+]([O-])C(Cl)CCl 346, F-H in F 570
Formed: C-F in O=[N+]([O-])C(F)Cl 438, C-H in CCl 415
ΔH = 916 - 853 = 63 kJ/mol